Calculated bond dissociation enthalpy by substituent (gas phase, 298.15 K, from a machine-learned potential, ±0.5 kcal/mol)

substituent: molecule | product | bond dissociation enthalpy (kcal/mol)
- carbamoyl: CSCNC(=O)c1cccc(C(N)=O)c1 | CSCNC(=O)c1cc[c]c(C(N)=O)c1 + [H] | 111.0
- aminomethyl: CSCNC(=O)c1cccc(CN)c1 | CSCNC(=O)c1cc[c]c(CN)c1 + [H] | 112.7
- methyl: CSCNC(=O)c1cccc(C)c1 | CSCNC(=O)c1cc[c]c(C)c1 + [H] | 112.7
- ethyl: CCc1cccc(C(=O)NCSC)c1 | CCc1[c]ccc(C(=O)NCSC)c1 + [H] | 112.8
- acetamido: CSCNC(=O)c1cccc(NC(C)=O)c1 | CSCNC(=O)c1cc[c]c(NC(C)=O)c1 + [H] | 113.2
- amino: CSCNC(=O)c1cccc(N)c1 | CSCNC(=O)c1cc[c]c(N)c1 + [H] | 113.4
- ethynyl: C#Cc1cccc(C(=O)NCSC)c1 | C#Cc1[c]ccc(C(=O)NCSC)c1 + [H] | 114.1
- bromo: CSCNC(=O)c1cccc(Br)c1 | CSCNC(=O)c1cc[c]c(Br)c1 + [H] | 114.3
- trifluoromethyl: CSCNC(=O)c1cccc(C(F)(F)F)c1 | CSCNC(=O)c1cc[c]c(C(F)(F)F)c1 + [H] | 114.4
- methylsulfonyl: CSCNC(=O)c1cccc(S(C)(=O)=O)c1 | CSCNC(=O)c1cc[c]c(S(C)(=O)=O)c1 + [H] | 114.6
- methoxy: COc1cccc(C(=O)NCSC)c1 | COc1[c]ccc(C(=O)NCSC)c1 + [H] | 114.9
- fluoro: CSCNC(=O)c1cccc(F)c1 | CSCNC(=O)c1cc[c]c(F)c1 + [H] | 115.5

- carbamoyl: CC(C)(C)c1cccc(C(N)=O)c1 | CC(C)(C)c1[c]c(C(N)=O)ccc1 + [H] | 109.7
- tert-butyl: CC(C)(C)c1cccc(C(C)(C)C)c1 | CC(C)(C)c1[c]c(C(C)(C)C)ccc1 + [H] | 109.8
- acetyl: CC(=O)c1cccc(C(C)(C)C)c1 | CC(=O)c1[c]c(C(C)(C)C)ccc1 + [H] | 110.6
- cyclopropyl: CC(C)(C)c1cccc(C2CC2)c1 | CC(C)(C)c1[c]c(C2CC2)ccc1 + [H] | 110.6
- vinyl: C=Cc1cccc(C(C)(C)C)c1 | C=Cc1[c]c(C(C)(C)C)ccc1 + [H] | 110.9
- aminomethyl: CC(C)(C)c1cccc(CN)c1 | CC(C)(C)c1[c]c(CN)ccc1 + [H] | 111.1
- phenyl: CC(C)(C)c1cccc(-c2ccccc2)c1 | CC(C)(C)c1[c]c(-c2ccccc2)ccc1 + [H] | 111.1
- H: CC(C)(C)c1ccccc1 | CC(C)(C)c1[c]cccc1 + [H] | 111.2
- acetamido: CC(=O)Nc1cccc(C(C)(C)C)c1 | CC(=O)Nc1[c]c(C(C)(C)C)ccc1 + [H] | 111.7
- acetoxy: CC(=O)Oc1cccc(C(C)(C)C)c1 | CC(=O)Oc1[c]c(C(C)(C)C)ccc1 + [H] | 112.0
- methoxycarbonyl: COC(=O)c1cccc(C(C)(C)C)c1 | COC(=O)c1[c]c(C(C)(C)C)ccc1 + [H] | 112.3
- ethynyl: C#Cc1cccc(C(C)(C)C)c1 | C#Cc1[c]c(C(C)(C)C)ccc1 + [H] | 112.6

- benzyl: Clc1cccc(CCCc2ccccc2)c1 | Clc1cc[c]c(CCCc2ccccc2)c1 + [H] | 113.0
- hydroxymethyl: OCCCc1cccc(Cl)c1 | OCCCc1[c]ccc(Cl)c1 + [H] | 113.1
- isopropyl: CC(C)CCc1cccc(Cl)c1 | CC(C)CCc1[c]ccc(Cl)c1 + [H] | 113.1
- formyl: O=CCCc1cccc(Cl)c1 | O=CCCc1[c]ccc(Cl)c1 + [H] | 113.2
- carboxy: O=C(O)CCc1cccc(Cl)c1 | O=C(O)CCc1[c]ccc(Cl)c1 + [H] | 113.2
- acetamido: CC(=O)NCCc1cccc(Cl)c1 | CC(=O)NCCc1[c]ccc(Cl)c1 + [H] | 113.2
- vinyl: C=CCCc1cccc(Cl)c1 | C=CCCc1[c]ccc(Cl)c1 + [H] | 113.2
- acetoxy: CC(=O)OCCc1cccc(Cl)c1 | CC(=O)OCCc1[c]ccc(Cl)c1 + [H] | 113.3
- dimethylamino: CN(C)CCc1cccc(Cl)c1 | CN(C)CCc1[c]ccc(Cl)c1 + [H] | 113.3
- hydroxy: OCCc1cccc(Cl)c1 | OCCc1[c]ccc(Cl)c1 + [H] | 113.4
- nitro: O=[N+]([O-])CCc1cccc(Cl)c1 | O=[N+]([O-])CCc1[c]ccc(Cl)c1 + [H] | 113.4
- chloro: ClCCc1cccc(Cl)c1 | ClCCc1[c]ccc(Cl)c1 + [H] | 113.5